**Bond strengths (computed, gas phase, 298.15 K, ±1.9 kJ/mol)**

**Cc1coc([N+](=O)[O-])n1**

| bond | radicals formed | bond dissociation enthalpy (kJ/mol) |
| --- | --- | --- |
| C-N | Cc1co[c]n1 + O=[N+][O-] | 287.4 |
| C-H | [CH2]c1coc([N+](=O)[O-])n1 + hydrogen atom, [H] | 386.4 |
| C-C | methyl radical, [CH3] + O=[N+]([O-])c1n[c]co1 | 474.4 |
| C-H | Cc1[c]oc([N+](=O)[O-])n1 + hydrogen atom, [H] | 510.7 |

**Cc1cocn1**

| bond | radicals formed | bond dissociation enthalpy (kJ/mol) |
| --- | --- | --- |
| C-H | [CH2]c1cocn1 + hydrogen atom, [H] | 382.1 |
| C-C | methyl radical, [CH3] + [c]1cocn1 | 467.3 |
| C-H | Cc1co[c]n1 + hydrogen atom, [H] | 496.2 |
| C-H | Cc1[c]ocn1 + hydrogen atom, [H] | 508.0 |

**Cc1nc(Br)co1**

| bond | radicals formed | bond dissociation enthalpy (kJ/mol) |
| --- | --- | --- |
| C-Br | Cc1n[c]co1 + bromine atom, [Br] | 357.2 |
| C-H | [CH2]c1nc(Br)co1 + hydrogen atom, [H] | 377.8 |
| C-C | methyl radical, [CH3] + Brc1co[c]n1 | 479.8 |
| C-H | Cc1nc(Br)[c]o1 + hydrogen atom, [H] | 514.1 |

**Cc1nc(C#N)co1**

| bond | radicals formed | bond dissociation enthalpy (kJ/mol) |
| --- | --- | --- |
| C-H | [CH2]c1nc(C#N)co1 + hydrogen atom, [H] | 383.9 |
| C-C | methyl radical, [CH3] + N#Cc1co[c]n1 | 484.6 |
| C-H | Cc1nc(C#N)[c]o1 + hydrogen atom, [H] | 512.3 |
| C-C | Cc1n[c]co1 + [C]#N | 576.3 |

**Cc1nc(C(C)C)co1**

| bond | radicals formed | bond dissociation enthalpy (kJ/mol) |
| --- | --- | --- |
| C-C | C[CH]c1coc(C)n1 + methyl radical, [CH3] | 325.1 |
| C-H | C[C](C)c1coc(C)n1 + hydrogen atom, [H] | 360.5 |
| C-H | [CH2]c1nc(C(C)C)co1 + hydrogen atom, [H] | 377.3 |
| C-H | [CH2]C(C)c1coc(C)n1 + hydrogen atom, [H] | 429.3 |
| C-C | Cc1n[c]co1 + isopropyl radical, C[CH]C | 457.4 |
| C-C | methyl radical, [CH3] + CC(C)c1co[c]n1 | 472.6 |
| C-H | Cc1nc(C(C)C)[c]o1 + hydrogen atom, [H] | 506.9 |

**Cc1nc(C=O)co1**

| bond | radicals formed | bond dissociation enthalpy (kJ/mol) |
| --- | --- | --- |
| C-H | [CH2]c1nc(C=O)co1 + hydrogen atom, [H] | 381.9 |
| C-H | Cc1nc([C]=O)co1 + hydrogen atom, [H] | 384.3 |
| C-C | Cc1n[c]co1 + formyl radical, [CH]=O | 437.9 |
| C-C | methyl radical, [CH3] + O=Cc1co[c]n1 | 480.1 |
| C-H | Cc1nc(C=O)[c]o1 + hydrogen atom, [H] | 510.8 |